Enthalpies of isomers, calculated (isolated molecules, 298.15 K)

C11H11NO5 (±0.3 kcal/mol)

isomer: relative enthalpy (kcal/mol)
O=C(O)C/C=C/OCc1ccc([N+](=O)[O-])cc1: 0.2
O=C(O)C/C=C\OCc1ccc([N+](=O)[O-])cc1: 0.0

C7H11NO (±0.4 kcal/mol)

CN(C)CC#CCC=O: 37.3
C=CC/C=N/C[C@H]1CO1: 35.1
C=CCC/N=C/C(C)=O: 6.7
C=C(C)/C=N/CC(C)=O: 0.0

C11H23N3O (±0.7 kcal/mol)

CC(C)(C)[C@H]1CCC[C@@H](N(N)/C=N/O)C1: 32.8
O[C@H]([C@@H]1CCCCN1)N1CCCCNC1: 0.0

C7H11NO3 (±0.2 kcal/mol)

NC(=O)[C@H](C=O)/C=C/CCO: 1.7
NC(=O)[C@H](C=O)/C=C\CCO: 0.0

C9H14O2S (±0.2 kcal/mol)

O=C[C@H]1CCSC[C@@H]2OCC[C@@H]12: 1.4
O=C[C@H]1CCSC[C@H]2OCC[C@@H]12: 0.7
O=C[C@H]1CCSC[C@@H]2OCC[C@H]12: 0.3
O=C[C@H]1CCSC[C@H]2OCC[C@H]12: 0.0

C6H11NOS (±0.19 kcal/mol)

CC/C=C\C=N/[S@](C)=O: 7.3
CC/C=C/C=N\[S@](C)=O: 4.4
CC/C=C\C=N\[S@](C)=O: 1.7
CC/C=C/C=N/[S@](C)=O: 0.0

C13H14N4O3 (±0.3 kcal/mol)

COC[C@H]1Nc2ccc3nncnc3c2[C@H]1C(=O)OC: 0.6
COC[C@H]1Nc2ccc3nncnc3c2[C@@H]1C(=O)OC: 0.0

C12H16O3 (±0.7 kcal/mol)

C[C@H](Cc1ccco1)OC(=O)CC1CC1: 27.7
C=CCCC(=O)O[C@H](C)Cc1ccco1: 20.5
C=C(C)CC(=O)O[C@H](C)Cc1ccco1: 18.4
COCC(=O)O[C@H](C)Cc1ccccc1: 7.3
CC(C)CC(=O)OCOc1ccccc1: 0.0